Effects of one substituent (computed, gas phase, 298.15 K, machine-learned potential, ±2 kJ/mol)

Bond dissociation enthalpy

| substituent | molecule | product | bond dissociation enthalpy (kJ/mol) |
| --- | --- | --- | --- |
| acetyl | CC(=O)N1CCC(C(F)(F)F)C1 | CC(=O)N1[CH]C(C(F)(F)F)CC1 + [H] | 379.4 |
| trifluoromethyl | FC(F)(F)C1CCN(C(F)(F)F)C1 | FC(F)(F)C1[CH]N(C(F)(F)F)CC1 + [H] | 391.0 |
| methoxycarbonyl | COC(=O)N1CCC(C(F)(F)F)C1 | COC(=O)N1[CH]C(C(F)(F)F)CC1 + [H] | 383.2 |
| aminomethyl | NCN1CCC(C(F)(F)F)C1 | NCN1[CH]C(C(F)(F)F)CC1 + [H] | 378.2 |
| tert-butyl | CC(C)(C)N1CCC(C(F)(F)F)C1 | CC(C)(C)N1[CH]C(C(F)(F)F)CC1 + [H] | 371.1 |
| hydroxy | ON1CCC(C(F)(F)F)C1 | ON1[CH]C(C(F)(F)F)CC1 + [H] | 395.0 |
| ethyl | CCN1CCC(C(F)(F)F)C1 | CCN1[CH]C(C(F)(F)F)CC1 + [H] | 378.9 |
| ethynyl | C#CN1CCC(C(F)(F)F)C1 | C#CN1[CH]C(C(F)(F)F)CC1 + [H] | 380.8 |
| acetoxy | CC(=O)ON1CCC(C(F)(F)F)C1 | CC(=O)ON1[CH]C(C(F)(F)F)CC1 + [H] | 394.2 |
| carbamoyl | NC(=O)N1CCC(C(F)(F)F)C1 | NC(=O)N1[CH]C(C(F)(F)F)CC1 + [H] | 379.4 |
| benzyl | FC(F)(F)C1CCN(Cc2ccccc2)C1 | FC(F)(F)C1[CH]N(Cc2ccccc2)CC1 + [H] | 378.9 |
| cyano | N#CN1CCC(C(F)(F)F)C1 | N#CN1[CH]C(C(F)(F)F)CC1 + [H] | 387.0 |
| carboxy | O=C(O)N1CCC(C(F)(F)F)C1 | O=C(O)N1[CH]C(C(F)(F)F)CC1 + [H] | 387.1 |
| formyl | O=CN1CCC(C(F)(F)F)C1 | O=CN1[CH]C(C(F)(F)F)CC1 + [H] | 381.2 |
| methylthio | CSN1CCC(C(F)(F)F)C1 | CSN1[CH]C(C(F)(F)F)CC1 + [H] | 378.1 |
| methyl | CN1CCC(C(F)(F)F)C1 | CN1[CH]C(C(F)(F)F)CC1 + [H] | 378.5 |
| methoxy | CON1CCC(C(F)(F)F)C1 | CON1[CH]C(C(F)(F)F)CC1 + [H] | 394.9 |
| hydroxymethyl | OCN1CCC(C(F)(F)F)C1 | OCN1[CH]C(C(F)(F)F)CC1 + [H] | 377.4 |
| acetamido | CC(=O)NN1CCC(C(F)(F)F)C1 | CC(=O)NN1[CH]C(C(F)(F)F)CC1 + [H] | 389.1 |
| methylsulfonyl | CS(=O)(=O)N1CCC(C(F)(F)F)C1 | CS(=O)(=O)N1[CH]C(C(F)(F)F)CC1 + [H] | 384.2 |

| substituent | molecule | product | bond dissociation enthalpy (kJ/mol) |
| --- | --- | --- | --- |
| methoxy | COCC(O)CP(C)(C)=O | COCC([O])CP(C)(C)=O + [H] | 455.3 |
| aminomethyl | CP(C)(=O)CC(O)CCN | CP(C)(=O)CC([O])CCN + [H] | 455.2 |
| carboxy | CP(C)(=O)CC(O)CC(=O)O | CP(C)(=O)CC([O])CC(=O)O + [H] | 468.6 |
| H | CC(O)CP(C)(C)=O | CC([O])CP(C)(C)=O + [H] | 458.5 |
| bromo | CP(C)(=O)CC(O)CBr | CP(C)(=O)CC([O])CBr + [H] | 464.4 |
| methoxycarbonyl | COC(=O)CC(O)CP(C)(C)=O | COC(=O)CC([O])CP(C)(C)=O + [H] | 458.6 |
| trifluoromethyl | CP(C)(=O)CC(O)CC(F)(F)F | CP(C)(=O)CC([O])CC(F)(F)F + [H] | 466.1 |
| vinyl | C=CCC(O)CP(C)(C)=O | C=CCC([O])CP(C)(C)=O + [H] | 460.7 |

Hydrogenation of the C=N bond with [H][H]

| substituent | molecule | product | reaction enthalpy (kJ/mol) |
| --- | --- | --- | --- |
| carbamoyl | C#CCC(=N)OCC(N)=O | C#CCC(N)OCC(N)=O | -60.8 |
| hydroxymethyl | C#CCC(=N)OCCO | C#CCC(N)OCCO | -54.2 |
| isopropyl | C#CCC(=N)OCC(C)C | C#CCC(N)OCC(C)C | -53.9 |
| H | C#CCC(=N)OC | C#CCC(N)OC | -53.4 |
| nitro | C#CCC(=N)OC[N+](=O)[O-] | C#CCC(N)OC[N+](=O)[O-] | -69.4 |
| 4-nitrophenyl | C#CCC(=N)OCc1ccc([N+](=O)[O-])cc1 | C#CCC(N)OCc1ccc([N+](=O)[O-])cc1 | -58.1 |